Deprotonation enthalpies, calculated (isolated molecules, 298.15 K, ±0.5 kcal/mol):

CCC(O)(Cc1ccc(N)cc1)OC

ion formed	atom	deprotonation enthalpy (kcal/mol)
CCC([O-])(Cc1ccc(N)cc1)OC	O	360.6
CCC(O)(Cc1ccc([NH-])cc1)OC	N	363.4

COCC(=N)OC(C)=O

ion formed	atom	deprotonation enthalpy (kcal/mol)
[CH2-]C(=O)OC(=N)COC	C	356.4

CC(=O)NCC(C)N(C)C

ion formed	atom	deprotonation enthalpy (kcal/mol)
CC(=O)[N-]CC(C)N(C)C	N	360.1
[CH2-]C(=O)NCC(C)N(C)C	C	377.5